# Spiral of single atoms of Al and O, Al8O21, computed

Start (Å):
Al -0.49 0.97 0.05
O -1.58 -0.07 0.04
O -1.26 -1.57 -0.05
O 0.22 -2.54 0.04
Al 1.79 -2.18 -0.01
O 2.81 -1.03 -0.01
Al 3.31 0.65 0.06
O 2.71 2.33 0.02
O 1.56 3.40 -0.05
O 0.04 4.06 0.02
O -1.55 3.88 0.03
Al -3.10 3.13 -0.01
O -4.18 1.97 0.10
O -4.85 0.39 0.11
O -4.76 -1.19 -0.18
O -4.37 -2.93 0.06
Al -3.33 -4.25 -0.10
O -1.69 -5.19 -0.03
O -0.29 -5.49 -0.04
Al 1.45 -5.62 0.00
O 3.18 -5.07 0.03
O 4.27 -4.19 -0.05
O 5.50 -3.02 -0.08
O 6.18 -1.44 -0.12
O 6.48 0.30 -0.05
Al 6.41 1.94 0.05
O 5.75 3.49 0.07
O 4.82 4.91 -0.15
Al 3.63 6.12 -0.09

Relaxed: Al8O17 and 2 O2 (oxygen)
Energy released: 5305 kJ/mol, ±2%